Bonds broken and formed, calculated (gas phase, 298.15 K, bond dissociation enthalpies in kcal/mol, from a machine-learned potential, ±0.5 kcal/mol):

CC(C)CCCC=O + chloromethane (CCl) → CCC(C)CCCC=O + hydrogen chloride (Cl); broken C-H in CC(C)CCCC=O 101.8, C-Cl in chloromethane (CCl) 83.6; formed C-C in CCC(C)CCCC=O 88.8, H-Cl in hydrogen chloride (Cl) 103.0; ΔH 185.4 - 191.8 = -6.4 kcal/mol

C[Si](C)(C)C(Cl)CCC(F)F + chloromethane (CCl) → CCC(F)F + C[Si](C)(C)C(Cl)CCl; broken C-C in C[Si](C)(C)C(Cl)CCC(F)F 90.4, C-Cl in chloromethane (CCl) 83.6; formed C-C in CCC(F)F 92.6, C-Cl in C[Si](C)(C)C(Cl)CCl 81.9; ΔH 174.0 - 174.5 = -0.5 kcal/mol

CC#CCC(=O)N(C)CF + ammonia (N) → methylamine (CN) + C#CCC(=O)N(C)CF; broken C-C in CC#CCC(=O)N(C)CF 126.3, N-H in ammonia (N) 107.2; formed C-N in methylamine (CN) 84.2, C-H in C#CCC(=O)N(C)CF 133.7; ΔH 233.5 - 217.9 = 15.6 kcal/mol